# Electron affinities of radicals, computed (gas phase, 298.15 K, from a machine-learned potential, ±0.5 kcal/mol)

{"radical": "O=C(CCl)[C](O)O", "anion": "O=C(CCl)[C-](O)O", "electron_affinity_kcal_per_mol": 35.6}
{"radical": "[CH2]C(=O)ONCSC", "anion": "[CH2-]C(=O)ONCSC", "electron_affinity_kcal_per_mol": 49.2}
{"radical": "COCCOC1(OC)CCC([S])CC1", "anion": "COCCOC1(OC)CCC([S-])CC1", "electron_affinity_kcal_per_mol": 51.5}
{"radical": "CCS(=O)(=O)N[CH]C(=O)O", "anion": "CCS(=O)(=O)N[CH-]C(=O)O", "electron_affinity_kcal_per_mol": 52.2}
{"radical": "[CH2]C(=O)OC(C)[N+](=O)[O-]", "anion": "[CH2-]C(=O)OC(C)[N+](=O)[O-]", "electron_affinity_kcal_per_mol": 54.6}
{"radical": "C[CH]S(=O)(=O)NCC(=O)O", "anion": "C[CH-]S(=O)(=O)NCC(=O)O", "electron_affinity_kcal_per_mol": 58.8}
{"radical": "O=C([CH]Cl)C(O)O", "anion": "O=C([CH-]Cl)C(O)O", "electron_affinity_kcal_per_mol": 61.9}
{"radical": "[O]C(O)C(=O)CCl", "anion": "O=C(CCl)C([O-])O", "electron_affinity_kcal_per_mol": 72.6}
{"radical": "CCS(=O)(=O)[N]CC(=O)O", "anion": "CCS(=O)(=O)[N-]CC(=O)O", "electron_affinity_kcal_per_mol": 86.8}
{"radical": "CCS(=O)(=O)NCC([O])=O", "anion": "CCS(=O)(=O)NCC(=O)[O-]", "electron_affinity_kcal_per_mol": 99.3}